Reaction thermochemistry, computed (isolated molecules, 298.15 K, ±0.019 to 0.05 eV)

reaction: type, ΔH (eV), ΔG (eV)
CC(C)(C)N1CC1[SiH3] + chlorine (ClCl) = CC(C)(C)N1CC1([SiH3])Cl + hydrogen chloride (Cl): chlorination of a saturated carbon, -1.202, -1.171
CC(C)(C)N1CC1[SiH3] + chlorine (ClCl) = CC(C)(CCl)N1CC1[SiH3] + hydrogen chloride (Cl): chlorination of a saturated carbon, -1.235, -1.206
CC(C)(C)N1CC1[SiH3] + methane (C) = ethane (CC) + CC(C)N1CC1[SiH3]: exchange of groups with methane, 0.121, 0.070
COCCC(C)NC(C)=O + water (O) = acetic acid (CC(=O)O) + COCCC(C)N: hydrolysis of the C(=O)-N bond, 0.299, 0.233
COCCC(C)NC(C)=O + methane (C) = ethane (CC) + COCCCNC(C)=O: exchange of groups with methane, 0.239, 0.181
COCCC(C)NC(C)=O + methane (C) = CC(=O)NC(C)C + CCOC: exchange of groups with methane, 0.175, 0.056
COCCC(C)NC(C)=O + chlorine (ClCl) = COCC(Cl)C(C)NC(C)=O + hydrogen chloride (Cl): chlorination of a saturated carbon, -1.262, -1.231
COC(Cc1ccc(OC)cc1)=NCC(F)(F)F + methane (C) = CCc1ccc(OC)cc1 + COC=NCC(F)(F)F: exchange of groups with methane, 0.324, 0.166
COC(Cc1ccc(OC)cc1)=NCC(F)(F)F + nitric acid (O[N+](=O)[O-]) = COC(Cc1ccc(OC)cc1[N+](=O)[O-])=NCC(F)(F)F + water (O): nitration of the aromatic ring with nitric acid, -1.224, -1.133
COC(Cc1ccc(OC)cc1)=NCC(F)(F)F + chlorine (ClCl) = COC(Cc1ccc(OC)c(Cl)c1)=NCC(F)(F)F + hydrogen chloride (Cl): chlorination of the aromatic ring, -1.182, -1.140
COC(Cc1ccc(OC)cc1)=NCC(F)(F)F + chlorine (ClCl) = COC(Cc1ccc(OCCl)cc1)=NCC(F)(F)F + hydrogen chloride (Cl): chlorination of a saturated carbon, -1.287, -1.244
COCC1CNC1=O + chlorine (ClCl) = O=C1NCC1COCCl + hydrogen chloride (Cl): chlorination of a saturated carbon, -1.407, -1.372
COCC1CNC1=O + methane (C) = CC1CNC1=O + dimethyl ether (COC): exchange of groups with methane, 0.233, 0.157
COCC1CNC1=O + chlorine (ClCl) = COCC1C(=O)NC1Cl + hydrogen chloride (Cl): chlorination of a saturated carbon, -1.380, -1.363
CC(C)c1csc(N)n1 + methane (C) = propane (CCC) + Cc1csc(N)n1: exchange of groups with methane, 0.184, 0.103
CC(C)c1csc(N)n1 + chlorine (ClCl) = CC(C)(Cl)c1csc(N)n1 + hydrogen chloride (Cl): chlorination of a saturated carbon, -1.392, -1.343
CC(C)c1csc(N)n1 + chlorine (ClCl) = CC(C)c1nc(N)sc1Cl + hydrogen chloride (Cl): chlorination of the aromatic ring, -1.089, -1.072
CC(C)c1csc(N)n1 + chlorine (ClCl) = CC(CCl)c1csc(N)n1 + hydrogen chloride (Cl): chlorination of a saturated carbon, -1.264, -1.237
O=CN(CC1CC1)CC1CO1 + methane (C) = methyloxirane (CC1CO1) + CN(C=O)CC1CC1: exchange of groups with methane, 0.206, 0.092
O=CN(CC1CC1)CC1CO1 + hydrogen peroxide (OO) = O=C(O)N(CC1CC1)CC1CO1 + water (O): oxidation of the C(=O)-H group with hydrogen peroxide, -3.540, -3.477
O=CN(CC1CC1)CC1CO1 + water (O) = O=CN(CC(O)CO)CC1CC1: opening of the epoxide with water, -1.002, -0.496
O=CN(CC1CC1)CC1CO1 + chlorine (ClCl) = O=CN(CC1CC1)CC1(Cl)CO1 + hydrogen chloride (Cl): chlorination of a saturated carbon, -1.342, -1.310
C[SiH2]CC#N + water (O) = C[SiH2]CC(N)=O: addition of water to the C≡N bond, -0.736, -0.286
C[SiH2]CC#N + methane (C) = acetonitrile (CC#N) + C[SiH2]C: exchange of groups with methane, 0.073, 0.046
C[SiH2]CC#N + chlorine (ClCl) = N#CC[SiH2]CCl + hydrogen chloride (Cl): chlorination of a saturated carbon, -1.038, -1.007
C[SiH2]CC#N + methane (C) = hydrogen cyanide (C#N) + CC[SiH2]C: exchange of groups with methane, 0.556, 0.538
O=[N+]([O-])CNS(=O)(=O)CS + 3 hydrogen ([H][H]) = NCNS(=O)(=O)CS + 2 water (O): reduction of the nitro group with hydrogen, -4.656, -4.532
O=[N+]([O-])CNS(=O)(=O)CS + chlorine (ClCl) = O=[N+]([O-])C(Cl)NS(=O)(=O)CS + hydrogen chloride (Cl): chlorination of a saturated carbon, -1.018, -0.997
O=[N+]([O-])CNS(=O)(=O)CS + chlorine (ClCl) = O=[N+]([O-])CNS(=O)(=O)C(S)Cl + hydrogen chloride (Cl): chlorination of a saturated carbon, -0.938, -0.929